# Tautomers (computed, isolated molecules, 298.15 K, from a machine-learned potential, ±0.7 kcal/mol)

tautomer A	tautomer B	ΔH (A to B) (kcal/mol)	ΔG (A to B) (kcal/mol)
O=C1NC(=O)C(c2ccco2)C1B(O)O	O=C1N=C(O)C(B(O)O)C1c1ccco1	19.0	18.9
O=C1NC(=O)C(c2ccco2)C1B(O)O	O=C1NC(O)=C(c2ccco2)C1B(O)O	14.7	15.0
O=C1NC(=O)C(c2ccco2)C1B(O)O	O=C1N=C(O)C(c2ccco2)C1B(O)O	15.4	15.5
O=C1NC(=O)C(c2ccco2)C1B(O)O	OB(O)C1=C(O)N=C(O)C1c1ccco1	27.1	27.2